Enthalpies of isomers (calculated, gas phase, 298.15 K)

C12H11N3O (±0.3 kcal/mol):

isomer: ΔH relative to the lowest isomer listed (kcal/mol)
O/N=C/c1ccncc1Cc1ccccn1: 0.0
O/N=C\c1ccncc1Cc1ccccn1: 2.7

C11H8F2N2O2 (±0.3 kcal/mol):

CO[C@@H]1c2c(C=O)ncnc2[C@H]1C#CC(F)F: 0.0
CO[C@@H]1c2c(C=O)ncnc2[C@@H]1C#CC(F)F: 0.9

C6H12ClNSi (±0.4 kcal/mol):

C[Si](C)(C)[C@@H](C#N)CCl: 0.0
C[Si](C)(C)[C@@H](Cl)CC#N: 1.6

C14H26N2O (±0.3 kcal/mol):

CO[C@@H]1CCC[C@H]2CN[C@@H]3C[C@@H](N(C)C)C[C@]231: 0.0
CO[C@@H]1CCC[C@@H]2CN[C@@H]3C[C@@H](N(C)C)C[C@@]231: 14.0
CO[C@@H]1CCC[C@H]2CN[C@@H]3C[C@H](N(C)C)C[C@@]231: 34.4
CO[C@@H]1CCC[C@@H]2CN[C@H]3C[C@H](N(C)C)C[C@]231: 35.6

C12H14O (±0.2 kcal/mol):

C=C[C@@H]1C[C@@H](c2ccccc2)CO1: 0.0
C=C[C@@H]1C[C@H](c2ccccc2)CO1: 0.2

C12H14 (±0.5 kcal/mol):

C=CCCc1cccc(C=C)c1: 0.0
C#Cc1cccc(CCCC)c1: 10.5
C#CCCc1cccc(CC)c1: 11.7

C13H23N (±0.2 kcal/mol):

C1CC[C@@H]2C[C@@H]3NCCC[C@@H]3[C@H]2CC1: 0.0
C1CC[C@@H]2C[C@@H]3NCCC[C@H]3[C@H]2CC1: 0.2
C1CC[C@@H]2C[C@H]3NCCC[C@@H]3[C@@H]2CC1: 0.8
C1CC[C@@H]2C[C@@H]3NCCC[C@@H]3[C@@H]2CC1: 3.0

C11H13NO2 (±0.2 kcal/mol):

N#C[C@@H](O)[C@@H](O)CCc1ccccc1: 0.0
N#C[C@@H](O)[C@H](O)CCc1ccccc1: 0.2